# Geometry and vibrations (computed, isolated molecules, Å, at the energy minimum)

## CO[C@H]1CC[C@H](CCO)C1, C8H16O2

26
CO[C@H]1CC[C@H](CCO)C1
C 2.4097 2.1128 1.3551
O 1.5387 1.0183 1.1947
C 0.2985 1.3947 0.6102
C 0.4358 1.6577 -0.9089
C -0.3075 0.5045 -1.6020
C -0.3630 -0.6071 -0.5535
C -1.3803 -1.6930 -0.8603
C -1.4600 -2.7765 0.2017
O -0.2474 -3.5018 0.3450
C -0.6290 0.1911 0.7230
H 2.6566 2.5835 0.3993
H 3.3227 1.7361 1.8072
H 1.9681 2.8700 2.0105
H -0.0870 2.2674 1.1477
H 1.4944 1.6398 -1.1662
H 0.0456 2.6324 -1.1976
H 0.1703 0.1900 -2.5288
H -1.3300 0.8052 -1.8453
H 0.6364 -1.0491 -0.4805
H -2.3699 -1.2341 -0.9592
H -1.1419 -2.1601 -1.8185
H -1.7622 -2.3450 1.1610
H -2.2090 -3.5155 -0.0761
H 0.4252 -2.9000 0.6692
H -0.4441 -0.3475 1.6510
H -1.6704 0.5262 0.7211

Vibrational wavenumbers, cm⁻¹: 25, 58, 76, 126, 171, 189, 213, 287, 300, 335, 370, 426, 473, 501, 574, 706, 796, 827, 837, 891, 917, 935, 965, 994, 1005, 1039, 1088, 1105, 1122, 1129, 1145, 1184, 1189, 1198, 1214, 1237, 1244, 1275, 1302, 1325, 1331, 1338, 1356, 1377, 1391, 1395, 1415, 1425, 1477, 1479, 1481, 1484, 1501, 1509, 1518, 1518, 2996, 3007, 3011, 3016, 3018, 3030, 3037, 3052, 3063, 3071, 3096, 3103, 3109, 3114, 3138, 3842
Zero-point energy: 6.415 eV
Entropy at 298.15 K (vibrations below 60 cm^-1 counted as 60): 435.4 J/(mol K)
Rotational constants (GHz): 2.281, 0.721, 0.614

## COC(=O)[C@H]1CC[C@H](C=O)[C@H]2[C@H]1CO[C@]2(F)Oc1ncccc1F, C16H17F2NO5

41
COC(=O)[C@H]1CC[C@H](C=O)[C@H]2[C@H]1CO[C@]2(F)Oc1ncccc1F
C -2.5316 -3.0334 0.9759
O -1.1199 -2.8906 1.1676
C -0.4670 -2.3449 0.1258
O -1.0184 -2.0273 -0.8992
C 1.0009 -2.1731 0.4362
C 1.8969 -2.4166 -0.7893
C 1.8798 -1.2990 -1.8394
C 2.1049 0.1160 -1.2764
C 3.5447 0.3663 -0.8754
O 4.2947 -0.4969 -0.4816
C 1.1120 0.2825 -0.1259
C 1.2864 -0.7655 0.9650
C 0.4013 -0.1791 2.0540
O 0.5838 1.2456 1.9357
C 1.0867 1.5577 0.7010
F 2.3523 2.0547 0.8572
O 0.4196 2.6566 0.1374
C -0.9243 2.6279 -0.0061
N -1.6314 1.5392 0.2027
C -2.9590 1.5972 0.0079
C -3.6193 2.7387 -0.3977
C -2.8680 3.8946 -0.6210
C -1.5128 3.8309 -0.4218
F -0.7428 4.9000 -0.6241
H -2.9019 -3.5004 1.8809
H -2.7346 -3.6553 0.1085
H -2.9914 -2.0585 0.8300
H 1.2459 -2.9011 1.2099
H 2.9149 -2.5386 -0.4237
H 1.6044 -3.3517 -1.2690
H 0.9149 -1.3001 -2.3450
H 2.6452 -1.5164 -2.5850
H 1.8663 0.8519 -2.0495
H 3.8989 1.4035 -0.9780
H 0.1107 0.1686 -0.5417
H 2.3249 -0.7532 1.3070
H 0.6876 -0.4622 3.0630
H -0.6535 -0.4005 1.8896
H -3.4978 0.6760 0.1823
H -4.6882 2.7336 -0.5441
H -3.3159 4.8226 -0.9439

Vibrational wavenumbers, cm⁻¹: 22, 24, 37, 43, 47, 79, 89, 122, 140, 154, 156, 186, 194, 215, 231, 240, 260, 273, 306, 318, 328, 349, 367, 422, 430, 465, 467, 477, 527, 543, 558, 581, 596, 632, 645, 711, 722, 763, 777, 782, 806, 815, 827, 830, 870, 879, 910, 922, 941, 958, 980, 981, 1008, 1028, 1051, 1058, 1069, 1080, 1091, 1110, 1116, 1123, 1125, 1155, 1171, 1184, 1201, 1216, 1222, 1230, 1245, 1256, 1271, 1282, 1290, 1305, 1313, 1330, 1346, 1351, 1365, 1379, 1386, 1399, 1412, 1419, 1431, 1442, 1478, 1489, 1492, 1495, 1495, 1506, 1507, 1523, 1636, 1654, 1768, 1785, 2972, 3038, 3045, 3054, 3060, 3062, 3068, 3077, 3093, 3103, 3120, 3137, 3143, 3180, 3186, 3211, 3225
Zero-point energy: 8.745 eV
Entropy at 298.15 K (vibrations below 60 cm^-1 counted as 60): 630.2 J/(mol K)
Rotational constants (GHz): 0.327, 0.214, 0.154

## COC(=O)[C@H]1CC[C@H](C=O)[C@@H]2[C@@H]1CO[C@@]2(F)Oc1ncccc1F, C16H17F2NO5

41
COC(=O)[C@H]1CC[C@H](C=O)[C@@H]2[C@@H]1CO[C@@]2(F)Oc1ncccc1F
C -4.0348 0.0060 4.2089
O -3.4179 0.5800 3.0497
C -2.2108 0.0780 2.7532
O -1.6765 -0.7949 3.3911
C -1.6189 0.7561 1.5429
C -1.2528 2.2165 1.8696
C -0.6009 2.9292 0.6848
C 0.6129 2.1808 0.1359
C 1.2029 2.8573 -1.0805
O 0.7300 3.8449 -1.5908
C 0.1787 0.7550 -0.1755
C -0.3682 0.0535 1.0600
C -0.4428 -1.3743 0.5555
O 0.7251 -1.5083 -0.2847
C 1.1926 -0.2650 -0.6514
F 2.4056 -0.0712 -0.0357
O 1.3849 -0.1648 -2.0226
C 1.9912 -1.2362 -2.6316
N 3.2991 -1.2243 -2.7611
C 3.8728 -2.2428 -3.4131
C 3.1564 -3.2964 -3.9581
C 1.7708 -3.2998 -3.8294
C 1.1901 -2.2491 -3.1558
F -0.1353 -2.1916 -3.0132
H -3.4037 0.1498 5.0816
H -4.1996 -1.0577 4.0596
H -4.9771 0.5283 4.3244
H -2.3799 0.7537 0.7564
H -2.1466 2.7556 2.1799
H -0.5650 2.2126 2.7205
H -0.3093 3.9379 0.9752
H -1.3273 3.0431 -0.1231
H 1.4099 2.1287 0.8862
H 2.1101 2.3867 -1.4927
H -0.6050 0.7774 -0.9402
H 0.3856 0.0968 1.8514
H -0.3793 -2.1244 1.3361
H -1.3346 -1.5441 -0.0538
H 4.9494 -2.2017 -3.4994
H 3.6661 -4.0948 -4.4756
H 1.1522 -4.0867 -4.2346

Vibrational wavenumbers, cm⁻¹: 18, 24, 32, 44, 57, 70, 85, 94, 111, 149, 153, 166, 172, 182, 213, 232, 252, 269, 289, 304, 317, 340, 399, 408, 439, 466, 470, 494, 505, 539, 544, 576, 610, 625, 647, 693, 696, 709, 779, 788, 812, 814, 821, 845, 875, 894, 925, 937, 945, 958, 991, 996, 1011, 1035, 1040, 1053, 1070, 1078, 1100, 1121, 1126, 1136, 1147, 1154, 1183, 1185, 1197, 1207, 1215, 1218, 1231, 1255, 1268, 1281, 1285, 1300, 1302, 1314, 1325, 1336, 1350, 1371, 1372, 1389, 1396, 1410, 1432, 1442, 1481, 1491, 1492, 1497, 1498, 1502, 1508, 1532, 1637, 1642, 1771, 1787, 2971, 3020, 3024, 3029, 3033, 3036, 3048, 3054, 3067, 3101, 3104, 3150, 3156, 3182, 3191, 3210, 3223
Zero-point energy: 8.712 eV
Entropy at 298.15 K (vibrations below 60 cm^-1 counted as 60): 643.2 J/(mol K)
Rotational constants (GHz): 0.425, 0.140, 0.117

## COC(=O)[C@H]1CC[C@@H](C=O)[C@H]2[C@H]1CO[C@@]2(F)Oc1ncccc1F, C16H17F2NO5

41
COC(=O)[C@H]1CC[C@@H](C=O)[C@H]2[C@H]1CO[C@@]2(F)Oc1ncccc1F
C -1.1811 -4.0006 3.2370
O -0.3540 -3.6211 2.1287
C -0.9925 -2.9258 1.1721
O -2.1652 -2.6504 1.2315
C -0.0450 -2.5220 0.0677
C -0.6467 -2.7236 -1.3351
C -1.7321 -1.7165 -1.7209
C -1.2821 -0.2686 -1.5339
C -2.3710 0.7179 -1.8860
O -3.4392 0.4012 -2.3517
C -0.8020 -0.1053 -0.0981
C 0.3506 -1.0533 0.2017
C 0.8132 -0.5054 1.5382
O 0.6604 0.9212 1.4050
C -0.2053 1.2117 0.3698
F -1.1608 2.0672 0.8159
O 0.4516 1.8084 -0.7160
C 1.2685 2.8773 -0.5163
N 1.2298 3.5851 0.5866
C 2.0561 4.6367 0.6875
C 2.9339 5.0150 -0.3109
C 2.9691 4.2624 -1.4851
C 2.1264 3.1833 -1.5782
F 2.1154 2.4161 -2.6739
H -1.5878 -3.1175 3.7230
H -0.5312 -4.5464 3.9104
H -2.0004 -4.6274 2.8965
H 0.8444 -3.1434 0.1702
H 0.1807 -2.6477 -2.0458
H -1.0422 -3.7363 -1.4209
H -2.6246 -1.8830 -1.1196
H -2.0176 -1.8757 -2.7600
H -0.4368 -0.0365 -2.1935
H -2.1304 1.7780 -1.7002
H -1.6279 -0.3201 0.5863
H 1.1346 -0.8621 -0.5383
H 0.1863 -0.8541 2.3623
H 1.8559 -0.7033 1.7713
H 1.9949 5.1921 1.6127
H 3.5749 5.8738 -0.1840
H 3.6294 4.4987 -2.3062

Vibrational wavenumbers, cm⁻¹: 14, 18, 43, 50, 50, 62, 91, 92, 134, 146, 158, 175, 190, 199, 204, 236, 252, 263, 288, 304, 340, 358, 374, 424, 444, 466, 477, 482, 494, 522, 564, 581, 585, 601, 653, 690, 717, 745, 757, 793, 807, 808, 830, 844, 872, 890, 916, 924, 944, 947, 984, 986, 1012, 1027, 1050, 1066, 1076, 1078, 1090, 1108, 1125, 1134, 1140, 1159, 1178, 1185, 1205, 1210, 1217, 1226, 1241, 1252, 1264, 1279, 1286, 1298, 1307, 1325, 1329, 1342, 1359, 1376, 1382, 1397, 1404, 1414, 1433, 1439, 1481, 1490, 1493, 1496, 1497, 1503, 1508, 1530, 1638, 1651, 1773, 1788, 2957, 3011, 3023, 3030, 3042, 3056, 3067, 3071, 3081, 3086, 3122, 3128, 3150, 3184, 3192, 3211, 3224
Zero-point energy: 8.721 eV
Entropy at 298.15 K (vibrations below 60 cm^-1 counted as 60): 639.5 J/(mol K)
Rotational constants (GHz): 0.429, 0.149, 0.131